Computed isomers (isolated molecules, 298.15 K)

**C9H8ClF (±0.9 kJ/mol)**

| isomer | enthalpy above the lowest of these (kJ/mol) |
| --- | --- |
| C/C(=C/Cl)c1ccc(F)cc1 | 5 |
| C/C(=C\Cl)c1ccc(F)cc1 | 0 |

**C9H17NO (±0.9 kJ/mol)**

| isomer | enthalpy above the lowest of these (kJ/mol) |
| --- | --- |
| CC(=O)C[C@@H]1N[C@@H]1C(C)(C)C | 11 |
| CC(=O)C[C@@H]1N[C@H]1C(C)(C)C | 0 |

**C14H13NO (±3 kJ/mol)**

| isomer | enthalpy above the lowest of these (kJ/mol) |
| --- | --- |
| c1ccc([C@@H](c2ccncc2)[C@@H]2CO2)cc1 | 156 |
| O=C(Nc1cccc2ccccc12)C1CC1 | 31 |
| CC(=O)c1cccnc1Cc1ccccc1 | 26 |
| Nc1ccc(C(=O)Cc2ccccc2)cc1 | 0 |

**C18H31NO5 (±1.4 kJ/mol)**

| isomer | enthalpy above the lowest of these (kJ/mol) |
| --- | --- |
| CC[C@H]1CC[C@](OC(=O)[C@@H]2C[C@H](C(=O)OC)CCO2)(N(C)C)CC1 | 26 |
| CC[C@H]1CC[C@@](OC(=O)[C@@H]2C[C@H](C(=O)OC)CCO2)(N(C)C)CC1 | 6 |
| CC[C@H]1CC[C@@](OC(=O)[C@@H]2C[C@@H](C(=O)OC)CCO2)(N(C)C)CC1 | 3 |
| CC[C@H]1CC[C@](OC(=O)[C@@H]2C[C@@H](C(=O)OC)CCO2)(N(C)C)CC1 | 0 |

**C11H15F3N2O5S (±1.3 kJ/mol)**

| isomer | enthalpy above the lowest of these (kJ/mol) |
| --- | --- |
| C[C@@]1(S(N)(=O)=O)C[C@@](C#N)(C(=O)COC(F)(F)F)CC[C@H]1O | 23 |
| C[C@@]1(S(N)(=O)=O)C[C@@](C#N)(C(=O)COC(F)(F)F)CC[C@@H]1O | 11 |
| C[C@@]1(S(N)(=O)=O)C[C@](C#N)(C(=O)COC(F)(F)F)CC[C@@H]1O | 4 |
| C[C@@]1(S(N)(=O)=O)C[C@](C#N)(C(=O)COC(F)(F)F)CC[C@H]1O | 0 |

**C6H11NO (±1.5 kJ/mol)**

| isomer | enthalpy above the lowest of these (kJ/mol) |
| --- | --- |
| N[C@@H](C=O)CC1CC1 | 90 |
| C=CCC[C@@H](N)C=O | 66 |
| C=C(C)[C@@H](C=O)CN | 59 |
| C/N=C/CCC(C)=O | 19 |
| C/N=C(\C)CC(C)=O | 19 |
| CCC[C@@H](C#N)CO | 0 |

**C8H10N2O (±2 kJ/mol)**

| isomer | enthalpy above the lowest of these (kJ/mol) |
| --- | --- |
| Nc1ccc(CCN=O)cc1 | 257 |
| C/C(Cc1ccncc1)=N\O | 199 |
| COCC(=N)c1ccncc1 | 153 |
| C=C(C)c1ccnc(CO)n1 | 104 |
| c1cnc2c(n1)CCCCO2 | 94 |
| CNc1ccc(C(N)=O)cc1 | 0 |

**C8H9FO2S (±2 kJ/mol)**

| isomer | enthalpy above the lowest of these (kJ/mol) |
| --- | --- |
| Cc1ccccc1S(=O)(=O)CF | 41 |
| Cc1cc(F)cc(S(C)(=O)=O)c1 | 0 |